Computed electron affinities of radicals (gas phase, 298.15 K, from a machine-learned potential, ±2 kJ/mol)

radical: anion; electron affinity (kJ/mol)
CS[CH]S(=O)(=O)NC[N+](=O)[O-]: CS[CH-]S(=O)(=O)NC[N+](=O)[O-]; 251.0
[CH2]S(=O)(=O)OCC(=O)OCOC: [CH2-]S(=O)(=O)OCC(=O)OCOC; 254.6
COCOC(=O)[CH]OS(C)(=O)=O: COCOC(=O)[CH-]OS(C)(=O)=O; 258.0
CSCS(=O)(=O)[N]C[N+](=O)[O-]: CSCS(=O)(=O)[N-]C[N+](=O)[O-]; 390.7